## Vibrations, calculated (isolated molecules, harmonic)

### CSCNC(=O)[C@H](C)N, C5H12N2OS

Harmonic vibrations (cm^-1): 45, 58, 83, 97, 171, 187, 231, 247, 271, 299, 325, 398, 424, 536, 625, 670, 709, 747, 770, 815, 876, 926, 966, 977, 1024, 1047, 1054, 1123, 1155, 1228, 1274, 1295, 1333, 1364, 1365, 1376, 1407, 1463, 1473, 1486, 1504, 1506, 1553, 1662, 1742, 3034, 3038, 3051, 3077, 3112, 3141, 3144, 3144, 3152, 3511, 3586, 3596
Zero-point energy: 112.2 kcal/mol
Entropy at 298.15 K (vibrations below 60 cm^-1 counted as 60): 439.1 J/(mol K)
Rotational constants (GHz): 2.254, 0.772, 0.737

### CSCNC(=O)[C@H](N)C#N, C5H9N3OS

Harmonic vibrations (cm^-1): 33, 45, 72, 90, 137, 171, 211, 241, 260, 275, 320, 390, 436, 488, 567, 600, 672, 710, 747, 783, 848, 870, 945, 975, 990, 1046, 1101, 1128, 1198, 1242, 1280, 1305, 1332, 1365, 1398, 1464, 1475, 1485, 1556, 1672, 1763, 2291, 3052, 3078, 3081, 3142, 3148, 3155, 3513, 3597, 3601
Zero-point energy: 93.4 kcal/mol
Entropy at 298.15 K (vibrations below 60 cm^-1 counted as 60): 450.3 J/(mol K)
Rotational constants (GHz): 2.012, 0.612, 0.572

### CSCNC(=O)[C@H](N)C(=O)O, C5H10N2O3S

Harmonic vibrations (cm^-1): 37, 47, 73, 96, 102, 168, 198, 232, 260, 270, 334, 348, 430, 447, 508, 587, 628, 681, 717, 739, 768, 797, 848, 867, 898, 937, 970, 978, 1046, 1110, 1149, 1197, 1253, 1265, 1287, 1301, 1334, 1365, 1385, 1466, 1475, 1476, 1486, 1579, 1666, 1704, 1838, 3037, 3050, 3081, 3140, 3146, 3154, 3401, 3496, 3551, 3602
Zero-point energy: 104.4 kcal/mol
Entropy at 298.15 K (vibrations below 60 cm^-1 counted as 60): 461.7 J/(mol K)
Rotational constants (GHz): 2.189, 0.453, 0.418